# Tautomers (calculated, gas phase, 298.15 K, ±2 kJ/mol)

tautomer A,tautomer B,ΔH (A to B) (kJ/mol),ΔG (A to B) (kJ/mol)
CSCN(C)C(=O)CB(O)O,CSCN(C)C(O)=CB(O)O,66,68